## Bonds broken and formed (calculated, gas phase, 298.15 K, bond dissociation enthalpies in kcal/mol, ±0.5 kcal/mol)

COC(C)=NCB(O)O + [H][H] -> COC=NCB(O)O + C: ΔH -7.4 kcal/mol
  broken: C-C in COC(C)=NCB(O)O 96.5, H-H in [H][H] 104.1
  formed: C-H in COC=NCB(O)O 103.3, C-H in C 104.7

COC(C)=NCC(N)=O + ClCl -> Cl + CC(=NCC(N)=O)OCCl: ΔH -29.5 kcal/mol
  broken: H-C in COC(C)=NCC(N)=O 99.6, Cl-Cl in ClCl 57.8
  formed: H-Cl in Cl 103.0, C-Cl in CC(=NCC(N)=O)OCCl 83.9